Enthalpies of homolysis of NC(=O)C1CCCC(C(N)=O)N1 (calculated, isolated molecules, 298.15 K, some bonds left out, machine-learned potential, ±0.5 kcal/mol)

| bond | radicals formed | enthalpy of homolysis (kcal/mol) |
| --- | --- | --- |
| N-H | [NH]C(=O)C1CCCC(C(N)=O)N1 + [H] | 113.6 |
| C-H | NC(=O)C1[CH]CCC(C(N)=O)N1 + [H] | 100.1 |
| C-H | NC(=O)C1C[CH]CC(C(N)=O)N1 + [H] | 99.3 |
| C-N | [NH2] + NC(=O)C1CCCC([C]=O)N1 | 99.0 |
| N-H | NC(=O)C1CCCC(C(N)=O)[N]1 + [H] | 92.6 |
| C-C | N[C]=O + NC(=O)C1CCC[CH]N1 | 81.1 |